Vibrations of CN(C)[C@]1(Cl)CC[C@H]1N, C6H13ClN2 (computed, isolated molecules, harmonic):

Vibrational wavenumbers, cm⁻¹: 101, 125, 184, 199, 220, 229, 240, 271, 321, 334, 381, 416, 450, 506, 568, 629, 754, 806, 857, 942, 971, 978, 1019, 1058, 1079, 1100, 1125, 1174, 1182, 1195, 1217, 1236, 1262, 1282, 1290, 1304, 1385, 1427, 1442, 1471, 1478, 1490, 1500, 1503, 1507, 1528, 1669, 2999, 3002, 3066, 3076, 3084, 3093, 3094, 3133, 3136, 3144, 3155, 3507, 3594
Zero-point energy: 120.8 kcal/mol
Entropy at 298.15 K (vibrations below 60 cm^-1 counted as 60): 405.6 J/(mol K)
Rotational constants (GHz): 1.750, 1.160, 1.140